Computed conformers (gas phase, atoms numbered as in the SMILES, hydrogens last, ±0.1 kcal/mol)

**CN(C)Cc1nsc(/N=N/c2ccccc2)n1**

conformer: shape | ΔE (kcal/mol)
- 1: C1-N2-C4-C5 171°; N2-C4-C5-N6 112°; S7-C8-N9-N10 0°; N9-N10-C11-C12 -178° | 0.00
- 2: C1-N2-C4-C5 167°; N2-C4-C5-N6 -94°; S7-C8-N9-N10 0°; N9-N10-C11-C12 -1° | 0.38
- 3: C1-N2-C4-C5 -60°; N2-C4-C5-N6 98°; S7-C8-N9-N10 175°; N9-N10-C11-C12 -2° | 2.83
- 4: C1-N2-C4-C5 167°; N2-C4-C5-N6 -93°; S7-C8-N9-N10 175°; N9-N10-C11-C12 0° | 3.72
- 5: C1-N2-C4-C5 168°; N2-C4-C5-N6 -90°; S7-C8-N9-N10 -172°; N9-N10-C11-C12 5° | 3.81

**Cc1ccccc1NC(=O)Nc1cc(CC(C)C)n(C)n1**

- 1: C6-C7-N8-C9 -2°; C7-N8-C9-O10 0°; N8-C9-N11-C12 0°; C9-N11-C12-C13 -180°; C13-C14-C15-C16 79°; hydrogen bond N8-H···N21 1.88 Å | 0.00
- 2: C6-C7-N8-C9 -8°; C7-N8-C9-O10 1°; N8-C9-N11-C12 1°; C9-N11-C12-C13 178°; C13-C14-C15-C16 84°; hydrogen bond N8-H···N21 1.88 Å | 0.41
- 3: C6-C7-N8-C9 3°; C7-N8-C9-O10 -1°; N8-C9-N11-C12 -3°; C9-N11-C12-C13 -175°; C13-C14-C15-C16 -20°; hydrogen bond N8-H···N21 1.89 Å | 0.68
- 4: C6-C7-N8-C9 120°; C7-N8-C9-O10 6°; N8-C9-N11-C12 6°; C9-N11-C12-C13 -178°; C13-C14-C15-C16 -78°; hydrogen bond N8-H···N21 1.92 Å | 2.14
- 5: C6-C7-N8-C9 -6°; C7-N8-C9-O10 -1°; N8-C9-N11-C12 -178°; C9-N11-C12-C13 -6°; C13-C14-C15-C16 -73° | 4.41

**NCc1cccc(NC(=O)Nc2ccccn2)c1**

- 1: H19-N1-C2-C3 65°; N1-C2-C3-C4 -141°; C6-C7-N8-C9 -5°; C7-N8-C9-O10 2°; N8-C9-N11-C12 2°; hydrogen bond N8-H···N17 1.87 Å | 0.00
- 2: H19-N1-C2-C3 -65°; N1-C2-C3-C4 -39°; C6-C7-N8-C9 179°; C7-N8-C9-O10 -1°; N8-C9-N11-C12 -1°; hydrogen bond N8-H···N17 1.87 Å | 0.18
- 3: H19-N1-C2-C3 -178°; N1-C2-C3-C4 41°; C6-C7-N8-C9 0°; C7-N8-C9-O10 0°; N8-C9-N11-C12 1°; hydrogen bond N8-H···N17 1.88 Å | 0.46
- 4: H19-N1-C2-C3 62°; N1-C2-C3-C4 -124°; C6-C7-N8-C9 -171°; C7-N8-C9-O10 -1°; N8-C9-N11-C12 -1°; hydrogen bond N8-H···N17 1.88 Å | 1.02